## Bonds broken and formed, calculated (isolated molecules, 298.15 K, bond dissociation enthalpies in kcal/mol, machine-learned potential, ±0.4 kcal/mol)

C#CC1CCN1 + chloromethane, CCl → methane, C + C#CC1NCC1Cl
Broken: H-C in C#CC1CCN1 102.6, C-Cl in chloromethane, CCl 83.6
Formed: H-C in methane, C 104.7, C-Cl in C#CC1NCC1Cl 87.1
ΔH = 186.2 - 191.8 = -5.6 kcal/mol

C1CNC1 + ammonia, N → NC1CCN1 + hydrogen, [H][H]
Broken: C-H in C1CNC1 94.9, N-H in ammonia, N 107.2
Formed: C-N in NC1CCN1 89.0, H-H in hydrogen, [H][H] 104.1
ΔH = 202.1 - 193.1 = 9.0 kcal/mol